Calculated conformers (gas phase, atoms numbered as in the SMILES, hydrogens last, machine-learned potential, ±0.4 kJ/mol)

CC(=O)N[C@@H]1NC[C@@H]2CCC[C@H]21

conformer  shape                                relative energy (kJ/mol)
1          C1-C2-N4-C5 176°; C2-N4-C5-N6 -164°  0.0
2          C1-C2-N4-C5 180°; C2-N4-C5-N6 -166°  0.0
3          C1-C2-N4-C5 -179°; C2-N4-C5-N6 58°   10.6
4          C1-C2-N4-C5 6°; C2-N4-C5-N6 -156°    12.3
5          C1-C2-N4-C5 -14°; C2-N4-C5-N6 -99°   14.4

CC(=O)N[C@@H]1NC[C@H]2CCC[C@@H]21

conformer  shape                                relative energy (kJ/mol)
1          C1-C2-N4-C5 173°; C2-N4-C5-N6 -161°  0.0
2          C1-C2-N4-C5 180°; C2-N4-C5-N6 -152°  12.2
3          C1-C2-N4-C5 1°; C2-N4-C5-N6 -159°    13.7
4          C1-C2-N4-C5 13°; C2-N4-C5-N6 -156°   17.7
5          C1-C2-N4-C5 -18°; C2-N4-C5-N6 -68°   18.9

CC(=O)N[C@@H]1NC[C@H]2CCC[C@H]21

conformer  shape                                                               relative energy (kJ/mol)
1          C1-C2-N4-C5 -175°; C2-N4-C5-N6 57°; hydrogen bond N6-H···O3 2.25 Å  0.0
2          C1-C2-N4-C5 -11°; C2-N4-C5-N6 -73°                                  3.9
3          C1-C2-N4-C5 -11°; C2-N4-C5-N6 -83°                                  4.1
4          C1-C2-N4-C5 171°; C2-N4-C5-N6 -177°                                 6.5
5          C1-C2-N4-C5 173°; C2-N4-C5-N6 -178°                                 11.9